Conformers of C=C/C=C/[C@@H](C=O)OC(C)=O, calculated (isolated molecules, atoms numbered as in the SMILES, hydrogens last, from a machine-learned potential, ±0.1 kcal/mol)

{"conformer": "1", "shape": "C1-C2-C3-C4 -180°; C3-C4-C5-C6 107°; C4-C5-C6-O7 109°; C4-C5-O8-C9 170°; C5-O8-C9-C10 173°", "energy_above_the_lowest_kcal_per_mol": 0.00}
{"conformer": "2", "shape": "C1-C2-C3-C4 179°; C3-C4-C5-C6 -119°; C4-C5-C6-O7 -73°; C4-C5-O8-C9 174°; C5-O8-C9-C10 -179°", "energy_above_the_lowest_kcal_per_mol": 0.27}
{"conformer": "3", "shape": "C1-C2-C3-C4 180°; C3-C4-C5-C6 -19°; C4-C5-C6-O7 112°; C4-C5-O8-C9 165°; C5-O8-C9-C10 175°", "energy_above_the_lowest_kcal_per_mol": 1.28}
{"conformer": "4", "shape": "C1-C2-C3-C4 179°; C3-C4-C5-C6 126°; C4-C5-C6-O7 -34°; C4-C5-O8-C9 -71°; C5-O8-C9-C10 177°", "energy_above_the_lowest_kcal_per_mol": 1.51}
{"conformer": "5", "shape": "C1-C2-C3-C4 -179°; C3-C4-C5-C6 15°; C4-C5-C6-O7 -76°; C4-C5-O8-C9 81°; C5-O8-C9-C10 -180°", "energy_above_the_lowest_kcal_per_mol": 2.13}